# Geometry (calculated, gas phase, Å, at the energy minimum)

45
C15H23N5OS
H -1.2661 -0.6946 -2.4602
H -0.6108 -3.9940 -2.5099
H 2.2873 -1.1934 3.3535
C 1.2417 -1.4036 -4.4560
O -1.2806 3.6585 2.3997
C -0.0090 1.5404 -0.2955
C -2.3086 2.2637 0.8207
C 1.4795 -0.0132 -1.2072
H -4.2844 2.0423 1.0857
N 1.1972 1.2045 -0.9361
S 1.8032 -2.5215 -3.0801
H 0.4217 4.8243 2.1952
H 1.5957 -2.6820 2.7065
C -0.2530 -0.6226 2.5054
C 2.0089 -1.7093 2.4339
N -2.3012 1.4203 -0.1922
N 0.1933 -0.5607 -3.9514
C -1.1163 2.8233 1.3532
H 0.2881 -4.0392 -0.9969
H 2.0843 -0.8217 -4.8185
H 0.8630 -2.0375 -5.2547
C -0.3552 -3.4217 -1.6210
H 0.0134 -0.0560 3.3988
C 0.3307 -2.1301 -2.0445
C 0.7512 -1.2653 -0.8652
H 0.1059 -2.5946 0.6073
C -0.5927 -1.3421 -3.0184
H 0.5748 0.2540 -3.4889
H -0.7005 -1.5649 2.8276
C 0.5792 -1.6384 0.4100
H -1.1710 -2.0732 -3.5873
H 2.9104 -1.8783 1.8464
H 1.0247 2.8454 1.0735
N -3.5229 2.6508 1.3332
H 2.3976 -0.1649 -1.7714
H -3.5145 2.9776 2.2831
H -1.2713 -3.2029 -1.0691
C -0.0940 4.2209 2.9421
H -0.4098 4.8481 3.7677
N -1.1397 1.0512 -0.7616
C 0.0631 2.4648 0.7667
H 1.4393 0.0574 1.3728
H 0.5722 3.4374 3.3050
C 0.9827 -0.8941 1.6474
H -1.0071 -0.0650 1.9507

Structure: COc1cc(/N=C\C(=C/C(C)C)[C@@]2(C)CNCS2)nnc1N

45
C15H23N5OS
H -2.7263 2.2524 1.1756
H -1.6098 3.1858 2.1444
H 1.3061 -4.1893 -2.3923
H -1.0570 -1.1697 1.7365
C -3.4697 -1.0030 -0.7524
H 2.3227 -4.1585 1.7272
H -1.3498 -2.3278 0.4416
C 0.6376 2.9809 0.8483
N 0.5979 4.4156 1.0664
N 2.5606 -3.2070 1.9448
H -3.8996 -0.2167 -1.3717
C 0.0626 4.9974 -0.1336
S -1.3248 3.9140 -0.7134
H 1.4208 2.7710 0.1214
H 0.4340 2.2510 -2.2837
C -2.3925 -0.4469 0.1762
O 2.3456 -3.9948 -0.6078
C -1.8179 -1.5576 1.0592
N 1.8159 -0.0686 0.4496
H -1.4240 1.4269 2.0686
H -4.2718 -1.4658 -0.1775
H -2.6066 -2.0291 1.6465
C 2.2857 -4.4070 -1.9656
C 2.1652 -2.6771 -0.3777
H 2.4562 -5.4773 -1.9615
H 0.8276 5.0146 -0.9071
H -3.0493 -1.7622 -1.4149
H -0.9306 -0.5672 -1.3993
C 1.9202 -1.7074 -1.3081
C 1.7314 -0.3978 -0.8242
C -0.7416 2.4908 0.3124
N 2.0757 -1.0250 1.3590
C -1.2746 0.1335 -0.6387
C -1.6889 2.3151 1.4929
C 0.5085 1.4096 -1.5977
N 1.5066 0.6289 -1.7620
H 3.0589 -3.9115 -2.5525
C -0.5794 1.2812 -0.5843
H -2.8494 0.3004 0.8148
C 2.2420 -2.2763 0.9827
H 0.8953 2.4483 1.7616
H -0.0089 4.6316 1.8477
H 2.3485 -2.9101 2.8818
H -0.3135 6.0020 0.0348
H 1.8606 -1.8971 -2.3683

Structure: COc1cc(/N=C\C(=C\C(C)C)[C@@]2(C)CNCS2)nnc1N

42
C17H18N4O2S
C 2.2934 -2.6462 1.0194
H -0.5487 -1.1590 -0.5327
C 0.8933 1.1797 -0.5256
C -2.4258 -4.0340 1.7265
C 2.4489 -0.5642 -0.4368
C -0.4454 3.4211 -1.5675
N -2.2184 -5.3093 1.4210
O 2.9243 1.9673 -1.4208
C -1.7664 -3.0185 0.9182
H -1.1676 -3.3993 0.0990
H 3.3453 3.1364 -3.0838
C 3.6609 3.0003 -2.0484
H -2.6234 5.6672 -2.4056
H 2.7301 -0.4230 -1.4792
H 1.2221 -2.5250 0.9307
C -3.2871 -3.8039 2.8387
H 4.0937 -1.9493 -0.0787
O -0.9927 4.5327 -2.1266
H -4.3761 -5.1515 4.1976
N -1.2341 0.5101 0.4979
H 4.6975 2.6811 -2.0239
C -1.1418 -0.7484 0.2872
H 1.4377 4.0196 -2.3621
H 2.6560 -3.6585 1.1211
S -3.0480 -6.2669 2.4600
C -0.4745 1.3790 -0.3028
H 2.3859 -0.8872 2.0089
C -1.8499 -1.6936 1.1271
N 1.5505 0.1298 0.1404
C -3.7193 -4.9893 3.3591
H -2.1946 2.6000 -0.5937
C -1.1446 2.4980 -0.8149
H -2.4334 -1.2744 1.9364
H -3.5616 -2.8333 3.2183
C -2.3719 4.7450 -1.8931
C 3.1359 -1.6378 0.3137
H -2.9699 3.9268 -2.2977
N 3.0316 -1.6383 1.7734
C 1.5865 2.1622 -1.2741
H -2.5783 4.8510 -0.8270
C 0.9264 3.2616 -1.7911
H 3.5536 3.9419 -1.5087

Structure: COc1cc(/N=C/C=C/c2ccsn2)c(/N=C/[C@@H]2CN2)c(OC)c1

42
C17H18N4O2S
H 2.5031 -2.2451 -1.5052
H -3.1179 -5.3917 -0.0162
H -2.1434 -2.9612 0.4224
C -0.6670 1.9839 2.1547
C -1.0168 0.8369 1.4517
H 0.1199 5.6511 0.8471
C -2.1304 -5.1332 0.3286
C -0.5352 -1.0725 -1.3827
H 1.4406 -0.2645 -0.9058
N 0.2312 -5.2271 1.0561
H -0.8555 2.0487 3.2157
C 1.5043 -1.1542 -2.9171
H 0.5364 3.8377 -0.4200
H -0.9856 -1.9026 -1.9257
C -0.0887 3.0519 1.4849
N -1.6843 -0.1974 2.1337
C -0.7967 0.7363 0.0679
C -1.1343 -1.3488 2.1966
H 0.3782 2.5514 -3.6954
H 0.9726 -0.8962 1.9104
C 0.9229 -0.9431 -1.5701
N -1.3006 -0.3799 -0.6370
H -0.2802 3.7095 -2.5198
H -1.7201 -2.1425 2.6535
C 0.3717 2.8441 -2.6506
C 0.1155 2.9986 0.1059
C 0.2356 -1.6815 1.7897
H 0.9819 5.9855 2.3633
C 0.8040 5.2424 1.5933
H 1.3859 3.1031 -2.3397
S -0.9295 -6.2968 0.6245
H 1.6796 -3.0711 1.1615
C -0.2484 1.8465 -0.5907
C 0.6284 -2.8821 1.3351
O -0.1145 1.7243 -1.9398
N 1.5787 -2.2219 -1.9186
H 1.7503 4.9827 1.1148
H 0.8434 -1.3605 -3.7470
C -0.2603 -3.9945 1.0036
O 0.2391 4.1278 2.2515
H 2.4024 -0.6038 -3.1599
C -1.6162 -3.8905 0.5750

Structure: COc1cc(/N=C\C=C/c2ccsn2)c(/N=C\[C@@H]2CN2)c(OC)c1

28
C10H11N5O2
O -0.1841 1.0747 -3.0329
C 1.3843 1.7496 0.0315
H 0.0169 3.1262 -3.2927
O -3.3803 -4.2365 2.6204
C 0.3188 2.1911 -3.7591
C 0.1195 -0.2525 0.2840
H 2.7613 2.4570 1.3294
H -2.1396 -5.4225 3.7489
C -1.5146 -1.6571 1.0759
C 0.2013 0.9675 -1.7479
N -0.2798 -1.3422 1.0833
N 2.1877 2.7458 0.5563
H -2.2726 -1.1020 0.5209
H -0.1137 2.1040 -4.7499
N 2.8791 3.6215 -0.3049
C -1.9764 -2.8064 1.8450
H 3.0614 3.1340 -1.1766
H 1.3192 0.5850 1.8578
N 1.0116 1.8887 -1.2457
C -2.1675 -4.5610 3.1064
H 1.4048 2.1586 -3.8161
H -0.1731 -3.6815 2.8562
C -0.2895 -0.1259 -1.0397
C 0.9844 0.6831 0.8359
H -0.9230 -0.8525 -1.5234
N -3.2520 -3.1186 1.8189
H 2.2437 4.3725 -0.5411
C -1.2278 -3.7004 2.6591

Structure: COc1cc(/N=C/c2ccon2)cc(NN)n1

30
C9H14N4O2S
H 3.1571 0.4876 -3.8153
C -1.6702 0.4172 1.4114
C 0.9384 -0.9617 -0.5177
C 3.3272 -0.4404 -0.4470
C 3.5327 0.4084 -1.7094
N 2.0107 -0.3496 0.1723
H 1.6373 -1.3098 -4.0895
O -1.7550 1.5437 2.1331
C -2.8338 -0.2793 1.4359
H 4.0426 -0.1263 0.3121
H 1.1286 -2.0293 -0.6290
H -5.0379 1.3242 4.3458
C -3.6523 0.5403 2.2528
H -3.0687 -1.2076 0.9528
H -5.5591 2.2076 2.8993
H 3.5351 -1.4946 -0.6494
H -6.5669 0.8776 3.5370
H 4.0499 -0.9333 -3.3165
C 1.9471 -1.1199 -3.0629
H 2.9207 1.3064 -1.6108
S 0.5204 -0.3776 -2.2328
C 3.2198 -0.2773 -3.0401
O -4.9152 0.2623 2.5658
C -5.5554 1.2382 3.3928
H 1.7726 0.6050 0.4078
N -0.3504 -0.8251 0.1629
H 2.1120 -2.0943 -2.6007
H 4.5711 0.7440 -1.7411
N -0.4238 0.2428 0.8048
N -3.0348 1.6208 2.6758

Structure: COc1cc(/N=N/[C@@H]2NCCCCS2)on1